Vibrations, calculated (gas phase, harmonic)

C[C@@H]1C[C@@H](S(=O)(=O)c2cc(S(C)(=O)=O)on2)O[C@H]2CCCCC[C@H]12, C15H23NO6S2:

Frequencies (harmonic, cm-1): 8, 19, 28, 44, 60, 87, 91, 92, 102, 125, 168, 176, 185, 196, 199, 208, 222, 246, 270, 291, 305, 314, 322, 333, 362, 378, 389, 401, 412, 416, 447, 499, 504, 511, 530, 550, 566, 583, 625, 646, 665, 696, 752, 783, 787, 829, 848, 861, 862, 886, 908, 930, 939, 964, 967, 980, 983, 993, 999, 1005, 1018, 1032, 1039, 1049, 1075, 1087, 1096, 1131, 1140, 1156, 1161, 1177, 1190, 1194, 1214, 1216, 1236, 1243, 1258, 1274, 1292, 1304, 1314, 1329, 1330, 1350, 1355, 1365, 1370, 1377, 1389, 1392, 1394, 1398, 1402, 1406, 1408, 1416, 1422, 1427, 1457, 1458, 1462, 1488, 1489, 1491, 1496, 1507, 1510, 1515, 1519, 1588, 2974, 3003, 3016, 3021, 3023, 3029, 3032, 3034, 3042, 3045, 3054, 3060, 3064, 3068, 3076, 3082, 3093, 3109, 3111, 3129, 3166, 3178, 3299
Zero-point energy: 10.456 eV
Entropy at 298.15 K (vibrations below 60 cm^-1 counted as 60): 674.2 J/(mol K)
Rotational constants (GHz): 0.317, 0.121, 0.097

C[C@@H]1C[C@H](S(=O)(=O)c2cc(S(C)(=O)=O)on2)O[C@@H]2CCCCC[C@@H]12, C15H23NO6S2:

Frequencies (harmonic, cm-1): 12, 18, 25, 45, 55, 86, 88, 99, 114, 131, 151, 177, 197, 203, 208, 213, 221, 246, 255, 272, 290, 308, 316, 340, 359, 373, 386, 396, 423, 437, 442, 474, 481, 504, 523, 540, 563, 568, 597, 632, 665, 694, 759, 770, 783, 841, 857, 862, 870, 886, 921, 934, 938, 967, 967, 977, 980, 993, 997, 1000, 1022, 1042, 1057, 1067, 1075, 1104, 1108, 1134, 1146, 1156, 1166, 1176, 1187, 1192, 1213, 1219, 1235, 1235, 1246, 1271, 1288, 1304, 1312, 1328, 1338, 1347, 1356, 1365, 1368, 1381, 1388, 1390, 1392, 1398, 1405, 1406, 1408, 1411, 1417, 1419, 1458, 1458, 1463, 1486, 1491, 1493, 1496, 1504, 1510, 1514, 1516, 1590, 2949, 2991, 2998, 3004, 3018, 3028, 3030, 3034, 3036, 3042, 3043, 3060, 3064, 3077, 3087, 3091, 3099, 3102, 3106, 3130, 3167, 3180, 3299
Zero-point energy: 10.447 eV
Entropy at 298.15 K (vibrations below 60 cm^-1 counted as 60): 674.6 J/(mol K)
Rotational constants (GHz): 0.314, 0.121, 0.094

C[C@@H]1C[C@@H](S(C)(=O)=O)CCCCO1, C9H18O3S:

Frequencies (harmonic, cm-1): 34, 72, 126, 146, 181, 188, 204, 221, 246, 252, 272, 308, 344, 349, 370, 402, 465, 486, 500, 505, 573, 596, 724, 761, 780, 820, 856, 863, 904, 914, 952, 967, 967, 992, 1013, 1055, 1072, 1102, 1134, 1140, 1156, 1172, 1184, 1226, 1241, 1265, 1271, 1307, 1322, 1340, 1349, 1361, 1367, 1372, 1384, 1399, 1406, 1408, 1423, 1432, 1459, 1466, 1479, 1487, 1494, 1497, 1509, 1511, 1528, 2979, 3021, 3026, 3047, 3049, 3053, 3060, 3064, 3066, 3068, 3075, 3097, 3100, 3109, 3126, 3137, 3166, 3185
Zero-point energy: 7.383 eV
Entropy at 298.15 K (vibrations below 60 cm^-1 counted as 60): 476.6 J/(mol K)
Rotational constants (GHz): 1.129, 0.521, 0.420